# Isomers of C12H19N9O2 (computed, gas phase, 298.15 K, machine-learned potential, ±1.4 kJ/mol)

| isomer | ΔH relative to the lowest isomer listed (kJ/mol) |
| --- | --- |
| C[C@H]1[C@@H](NO)CN[C@H]2NCC[C@]21/N=N/c1nncc(C(N)=O)n1 | 0 |
| C[C@H]1[C@H](NO)CN[C@H]2NCC[C@@]21/N=N/c1nncc(C(N)=O)n1 | 6 |